Tautomeric equilibria, calculated (isolated molecules, 298.15 K, ±0.5 kcal/mol)

{"tautomer_a": "NCc1coc(=O)[nH]1", "tautomer_b": "NCc1coc(O)n1", "delta_h_a_to_b_kcal_per_mol": 10.3, "delta_g_a_to_b_kcal_per_mol": 10.3}
{"tautomer_a": "NCc1coc(=S)[nH]1", "tautomer_b": "NCc1coc(S)n1", "delta_h_a_to_b_kcal_per_mol": 2.8, "delta_g_a_to_b_kcal_per_mol": 2.2}
{"tautomer_a": "N=C(O)c1coc(CN)n1", "tautomer_b": "NCc1nc(C(N)=O)co1", "delta_h_a_to_b_kcal_per_mol": -13.9, "delta_g_a_to_b_kcal_per_mol": -14.4}
{"tautomer_a": "NCC1=NC(=O)CO1", "tautomer_b": "NCc1nc(O)co1", "delta_h_a_to_b_kcal_per_mol": 7.4, "delta_g_a_to_b_kcal_per_mol": 7.5}
{"tautomer_a": "NCC1=NC(=S)CO1", "tautomer_b": "NCc1nc(S)co1", "delta_h_a_to_b_kcal_per_mol": -2.6, "delta_g_a_to_b_kcal_per_mol": -3.2}
{"tautomer_a": "N=C1COC(Cc2ccccc2)=N1", "tautomer_b": "Nc1coc(Cc2ccccc2)n1", "delta_h_a_to_b_kcal_per_mol": -2.0, "delta_g_a_to_b_kcal_per_mol": -2.2}
{"tautomer_a": "N=C1COC(=Cc2ccccc2)N1", "tautomer_b": "Nc1coc(Cc2ccccc2)n1", "delta_h_a_to_b_kcal_per_mol": -9.8, "delta_g_a_to_b_kcal_per_mol": -9.8}
{"tautomer_a": "NC1=COC(=Cc2ccccc2)N1", "tautomer_b": "Nc1coc(Cc2ccccc2)n1", "delta_h_a_to_b_kcal_per_mol": -21.1, "delta_g_a_to_b_kcal_per_mol": -21.4}
{"tautomer_a": "NC1=NC(=Cc2ccccc2)OC1", "tautomer_b": "Nc1coc(Cc2ccccc2)n1", "delta_h_a_to_b_kcal_per_mol": -4.3, "delta_g_a_to_b_kcal_per_mol": -4.6}